Reaction enthalpies from bond strengths, computed (isolated molecules, 298.15 K, bond dissociation enthalpies in kJ/mol, ±2 kJ/mol)

N#CCCc1ccco1 + O (water) -> OCc1ccco1 (furfuryl alcohol) + CC#N (acetonitrile)
Broken: C-C in N#CCCc1ccco1 284, O-H in O (water) 496
Formed: C-O in OCc1ccco1 (furfuryl alcohol) 325, C-H in CC#N (acetonitrile) 403
ΔH = 780 - 728 = 52 kJ/mol